Acidities of O=C(C=CF)CC1CC1 (computed, gas phase, 298.15 K, from a machine-learned potential, ±0.5 kcal/mol):

ion formed: atom | deprotonation enthalpy (kcal/mol)
- O=C(C=CF)[CH-]C1CC1: C | 355.9